Acidities (calculated, isolated molecules, 298.15 K, from a machine-learned potential, ±2 kJ/mol):

CC(=O)OOCO

{"ion_formed": "CC(=O)OOC[O-]", "atom": "O", "deprotonation_enthalpy_kj_per_mol": 1468}
{"ion_formed": "[CH2-]C(=O)OOCO", "atom": "C", "deprotonation_enthalpy_kj_per_mol": 1484}

CC(=O)OOCP(C)C

{"ion_formed": "[CH2-]C(=O)OOCP(C)C", "atom": "C", "deprotonation_enthalpy_kj_per_mol": 1519}

CC(=O)OOCS(C)=O

{"ion_formed": "[CH2-]C(=O)OOCS(C)=O", "atom": "C", "deprotonation_enthalpy_kj_per_mol": 1494}
{"ion_formed": "[CH2-]S(=O)COOC(C)=O", "atom": "C", "deprotonation_enthalpy_kj_per_mol": 1521}